Relaxed molecules, calculated positions (Å). Atoms in the order of the SMILES, hydrogens last

# C[S@@](=O)/C=C/C=C/C=C/CN

Bonds of each atom but hydrogen, with their lengths:
C1: S2 1.79, H12 1.09, H13 1.09, H14 1.09
S2: C1 1.79, O3 1.49, C4 1.77
O3: S2 1.49
C4: S2 1.77, C5 1.34, H15 1.09
C5: C4 1.34, C6 1.45, H16 1.08
C6: C5 1.45, C7 1.35, H17 1.09
C7: C6 1.35, C8 1.44, H18 1.08
C8: C7 1.44, C9 1.34, H19 1.08
C9: C8 1.34, C10 1.50, H20 1.08
C10: C9 1.50, N11 1.45, H21 1.10, H22 1.10
N11: C10 1.45, H23 1.01, H24 1.01

C4=C5 E: S2 and C6 on opposite sides
C6=C7 E: C5 and C8 on opposite sides
C8=C9 E: C7 and C10 on opposite sides

atom x y z
C1 -1.02 -1.80 -4.84
S2 0.53 -1.03 -4.38
O3 0.37 0.43 -4.60
C4 0.38 -1.32 -2.64
C5 0.34 -0.28 -1.80
C6 0.27 -0.40 -0.36
C7 0.21 0.67 0.46
C8 0.14 0.58 1.90
C9 0.08 1.66 2.69
C10 0.02 1.62 4.19
N11 0.20 0.28 4.72
H12 -1.01 -2.85 -4.54
H13 -1.83 -1.26 -4.34
H14 -1.11 -1.72 -5.92
H15 0.41 -2.36 -2.32
H16 0.34 0.71 -2.24
H17 0.27 -1.40 0.07
H18 0.21 1.66 0.02
H19 0.14 -0.41 2.34
H20 0.07 2.64 2.24
H21 0.74 2.35 4.58
H22 -0.97 1.97 4.51
H23 1.15 -0.03 4.55
H24 0.07 0.28 5.72

# C=Cc1ccc(C(=C)C)s1

Bonds of each atom but hydrogen, with their lengths:
C1: C2 1.34, H11 1.09, H12 1.07
C2: C1 1.34, C3 1.45, H13 1.08
C3: C2 1.45, C4 1.37, S10 1.72
C4: C3 1.37, C5 1.42, H14 1.08
C5: C4 1.42, C6 1.37, H15 1.08
C6: C5 1.37, C7 1.47, S10 1.73
C7: C6 1.47, C8 1.34, C9 1.51
C8: C7 1.34, H16 1.08, H17 1.08
C9: C7 1.51, H18 1.09, H19 1.09, H20 1.09
S10: C3 1.72, C6 1.73

atom x y z
C1 2.14 -1.01 -3.11
C2 1.61 0.17 -2.75
C3 0.81 0.41 -1.56
C4 0.25 1.60 -1.18
C5 -0.47 1.52 0.04
C6 -0.47 0.26 0.58
C7 -1.12 -0.21 1.81
C8 -2.18 0.43 2.32
C9 -0.53 -1.43 2.47
S10 0.44 -0.82 -0.42
H11 2.73 -1.09 -4.02
H12 1.99 -1.90 -2.53
H13 1.77 1.04 -3.37
H14 0.38 2.51 -1.75
H15 -0.95 2.36 0.52
H16 -2.62 1.28 1.82
H17 -2.63 0.10 3.24
H18 0.51 -1.26 2.73
H19 -1.09 -1.68 3.37
H20 -0.57 -2.29 1.80

# C=COCC(=C)c1ccc(OC)cc1

Bonds of each atom but hydrogen, with their lengths:
C1: C2 1.34, H15 1.08, H16 1.08
C2: C1 1.34, O3 1.35, H17 1.08
O3: C2 1.35, C4 1.42
C4: O3 1.42, C5 1.49, H18 1.10, H19 1.10
C5: C4 1.49, C6 1.34, C7 1.48
C6: C5 1.34, H20 1.08, H21 1.09
C7: C5 1.48, C8 1.39, C14 1.41
C8: C7 1.39, C9 1.40, H22 1.08
C9: C8 1.40, C10 1.38, H23 1.08
C10: C9 1.38, O11 1.36, C13 1.40
O11: C10 1.36, C12 1.42
C12: O11 1.42, H24 1.09, H25 1.08, H26 1.10
C13: C10 1.40, C14 1.37, H27 1.08
C14: C7 1.41, C13 1.37, H28 1.08

atom x y z
C1 -4.21 -0.74 1.45
C2 -3.26 -1.42 0.80
O3 -2.34 -0.94 -0.06
C4 -2.38 0.46 -0.29
C5 -1.27 0.85 -1.21
C6 -1.55 1.54 -2.32
C7 0.11 0.49 -0.82
C8 0.45 0.27 0.51
C9 1.76 -0.04 0.89
C10 2.75 -0.14 -0.07
O11 4.05 -0.44 0.18
C12 4.40 -0.65 1.54
C13 2.42 0.05 -1.42
C14 1.13 0.36 -1.78
H15 -4.36 0.32 1.35
H16 -4.86 -1.29 2.11
H17 -3.13 -2.49 0.92
H18 -2.29 0.98 0.67
H19 -3.35 0.74 -0.73
H20 -0.78 1.91 -2.98
H21 -2.58 1.76 -2.59
H22 -0.30 0.33 1.28
H23 1.98 -0.19 1.94
H24 4.21 0.24 2.14
H25 5.46 -0.87 1.54
H26 3.85 -1.50 1.96
H27 3.20 -0.06 -2.16
H28 0.89 0.47 -2.83

# O=[N+]([O-])Nc1cccc(CF)c1

Bonds of each atom but hydrogen, with their lengths:
O1: N2 1.21
N2: O1 1.21, O3 1.22, N4 1.40
O3: N2 1.22
N4: N2 1.40, C5 1.42, H13 1.01
C5: N4 1.42, C6 1.39, C12 1.39
C6: C5 1.39, C7 1.39, H14 1.08
C7: C6 1.39, C8 1.39, H15 1.08
C8: C7 1.39, C9 1.39, H16 1.09
C9: C8 1.39, C10 1.50, C12 1.39
C10: C9 1.50, F11 1.38, H17 1.09, H18 1.09
F11: C10 1.38
C12: C5 1.39, C9 1.39, H19 1.08

atom x y z
O1 -0.61 -1.65 -3.90
N2 -1.01 -1.01 -2.95
O3 -1.77 -0.06 -2.98
N4 -0.59 -1.47 -1.70
C5 -0.51 -0.57 -0.61
C6 -1.65 0.05 -0.11
C7 -1.54 0.88 1.00
C8 -0.31 1.07 1.61
C9 0.83 0.44 1.12
C10 2.16 0.67 1.78
F11 3.11 -0.20 1.29
C12 0.73 -0.38 0.00
H13 0.22 -2.05 -1.87
H14 -2.61 -0.12 -0.58
H15 -2.42 1.36 1.39
H16 -0.23 1.70 2.49
H17 2.08 0.52 2.86
H18 2.51 1.69 1.59
H19 1.61 -0.86 -0.40